Computed bond dissociation enthalpy by substituent (gas phase, 298.15 K, machine-learned potential, ±1.9 kJ/mol)

substituent: molecule | product | bond dissociation enthalpy (kJ/mol)
tert-butyl: C=CCNCC(C)(C)C | C=CC[N]CC(C)(C)C + [H] | 391.7
aminomethyl: C=CCNCCN | C=CC[N]CCN + [H] | 393.0
carbamoyl: C=CCNCC(N)=O | C=CC[N]CC(N)=O + [H] | 395.7
hydroxymethyl: C=CCNCCO | C=CC[N]CCO + [H] | 397.1
hydroxy: C=CCNCO | C=CC[N]CO + [H] | 404.1

aminomethyl: CC(CO)CCCN | C[C](CO)CCCN + [H] | 388.7
amino: CC(CO)CCN | C[C](CO)CCN + [H] | 398.9
dimethylamino: CC(CO)CCN(C)C | C[C](CO)CCN(C)C + [H] | 401.3
ethynyl: C#CCCC(C)CO | C#CCC[C](C)CO + [H] | 404.8
vinyl: C=CCCC(C)CO | C=CCC[C](C)CO + [H] | 407.1

amino: NCC(=O)C(=O)CCCl | NCC(=O)[C]=O + [CH2]CCl | 345.5
carboxy: O=C(O)CC(=O)C(=O)CCCl | O=[C]C(=O)CC(=O)O + [CH2]CCl | 345.8
4-methoxyphenyl: COc1ccc(CC(=O)C(=O)CCCl)cc1 | COc1ccc(CC(=O)[C]=O)cc1 + [CH2]CCl | 347.0
H: CC(=O)C(=O)CCCl | CC(=O)[C]=O + [CH2]CCl | 347.1
cyano: N#CCC(=O)C(=O)CCCl | N#CCC(=O)[C]=O + [CH2]CCl | 348.8